Tautomers (calculated, gas phase, 298.15 K, machine-learned potential, ±2 kJ/mol)

tautomer A,tautomer B,ΔH (A to B) (kJ/mol),ΔG (A to B) (kJ/mol)
CS(=O)(=O)CC(=S)OCOC(F)(F)F,CS(=O)(=O)C=C(S)OCOC(F)(F)F,48.5,49.2
CS(=O)(=O)COC(=S)CC=O,CS(=O)(=O)COC(S)=CC=O,23.9,27.1
CS(=O)(=O)COC(=S)CC=O,CS(=O)(=O)COC(=S)C=CO,-15.4,-10.6
CS(=O)(=O)COC(=S)CF,CS(=O)(=O)COC(S)=CF,44.2,46.5
CS(=O)(=O)COC(=S)Cc1cccs1,CS(=O)(=O)COC(S)=Cc1cccs1,39.7,38.5